Calculated positions (bohr) and forces (hartree/bohr, ±0.00018), one bond to hydrogen stretched or pressed. Atoms in the order of the SMILES, hydrogens last

molecule                             bond    relaxed length (bohr)  length (bohr)  force on H, away from its neighbour (hartree/bohr)  energy above the relaxed shape (hartree)
[SiH3]NC(=S)Nc1ccccc1                C9–H19  2.042                  2.654          -0.0933                                             0.0385
C=CC/C=C\C=C/C                       C2–H11  2.050                  1.887          0.0735                                              0.0055
C[Si](C)(C)/C=C/C=N\Oc1ccccc1        C4–H22  2.063                  1.817          0.1225                                              0.0132
C=C[C@@H](N/C=C\CC#N)c1ccc(F)cc1     C7–H25  2.055                  1.891          0.0729                                              0.0055
C=C[C@@H](C=O)C[C@@H](C=C)[C@H]1CO1  C4–H17  2.092                  2.301          -0.0454                                             0.0053
N#Cc1cc(-c2ccco2)n[nH]1              C4–H13  2.027                  2.230          -0.0568                                             0.0063

## [SiH3]NC(=S)Nc1ccccc1

atom  x (bohr)  y (bohr)  z (bohr)  Fx (hartree/bohr)  Fy (hartree/bohr)  Fz (hartree/bohr)
Si1   -5.057    1.687     4.389     0.0000             0.0003             -0.0001
N2    -2.413    0.804     2.596     -0.0001            -0.0001            0.0008
C3    -0.240    0.088     3.738     0.0000             0.0000             -0.0002
S4    -0.040    0.010     6.878     0.0000             0.0001             0.0003
N5    1.764     -0.534    2.260     0.0007             -0.0003            0.0000
C6    1.856     -0.606    -0.409    -0.0001            0.0000             0.0006
C7    0.080     -1.981    -1.789    0.0015             0.0011             0.0012
C8    0.228     -2.043    -4.410    -0.0013            -0.0014            -0.0077
C9    2.168     -0.791    -5.662    0.0048             -0.0026            -0.0799
C10   3.967     0.535     -4.278    0.0020             0.0010             -0.0073
C11   3.804     0.648     -1.661    -0.0014            -0.0011            0.0001
H12   -6.893    2.309     2.377     -0.0001            0.0000             0.0001
H13   -4.586    3.944     5.932     0.0000             -0.0002            -0.0001
H14   -6.026    -0.422    5.905     0.0000             -0.0001            0.0000
H15   -2.407    0.939     0.694     0.0000             0.0001             -0.0006
H16   3.377     -0.808    3.231     -0.0005            0.0001             -0.0003
H17   -1.374    -3.028    -0.805    0.0000             0.0000             -0.0005
H18   -1.156    -3.107    -5.470    0.0000             0.0000             0.0004
H19   2.320     -0.881    -8.310    -0.0053            0.0031             0.0931
H20   5.486     1.506     -5.238    -0.0002            -0.0001            0.0005
H21   5.172     1.712     -0.578    0.0000             0.0001             -0.0003

## C=CC/C=C\C=C/C

atom  x (bohr)  y (bohr)  z (bohr)  Fx (hartree/bohr)  Fy (hartree/bohr)  Fz (hartree/bohr)
C1    -5.864    0.281     -4.789    -0.0019            -0.0025            0.0001
C2    -4.047    0.884     -3.159    -0.0358            -0.0589            0.0097
C3    -3.291    -0.713    -0.937    -0.0010            -0.0014            -0.0001
C4    -0.644    -1.691    -1.234    -0.0002            0.0006             0.0003
C5    1.388     -1.054    0.149     0.0001             -0.0001            0.0004
C6    1.420     0.725     2.243     -0.0006            -0.0003            -0.0006
C7    3.438     1.296     3.672     0.0007             0.0003             0.0006
C8    6.048     0.235     3.446     0.0000             0.0005             0.0000
H9    -6.952    -1.440    -4.573    0.0000             0.0005             -0.0003
H10   -6.318    1.485     -6.374    0.0002             0.0002             0.0000
H11   -3.062    2.474     -3.409    0.0384             0.0619             -0.0097
H12   -3.469    0.381     0.798     -0.0001            0.0001             0.0000
H13   -4.593    -2.308    -0.788    0.0001             0.0000             0.0002
H14   -0.377    -3.021    -2.768    0.0001             -0.0003            -0.0004
H15   3.162     -1.945    -0.343    0.0000             0.0001             -0.0001
H16   -0.333    1.680     2.685     0.0000             0.0000             0.0000
H17   3.170     2.672     5.166     0.0000             -0.0002            -0.0002
H18   6.607     -0.672    5.210     0.0001             -0.0001            0.0001
H19   7.412     1.740     3.089     -0.0003            -0.0002            0.0000
H20   6.218     -1.149    1.941     0.0001             -0.0001            -0.0002

## C[Si](C)(C)/C=C/C=N\Oc1ccccc1

atom  x (bohr)  y (bohr)  z (bohr)  Fx (hartree/bohr)  Fy (hartree/bohr)  Fz (hartree/bohr)
C1    4.395     7.741     0.484     0.0002             0.0001             0.0006
Si2   1.252     6.276     1.136     -0.0011            -0.0009            -0.0015
C3    1.363     4.403     4.119     0.0005             0.0000             0.0004
C4    -1.207    8.796     1.362     -0.0264            -0.0750            -0.0852
C5    0.435     4.127     -1.542    0.0004             0.0001             0.0000
C6    0.044     1.626     -1.303    -0.0001            0.0003             -0.0003
C7    -0.573    0.046     -3.464    -0.0002            -0.0009            -0.0001
N8    -1.001    -2.344    -3.499    0.0002             0.0004             0.0003
O9    -0.817    -3.362    -1.069    0.0000             0.0003             -0.0003
C10   -1.208    -5.933    -1.019    0.0001             -0.0005            -0.0001
C11   -1.153    -6.995    1.385     -0.0001            -0.0001            0.0005
C12   -1.510    -9.577    1.664     0.0001             0.0003             -0.0006
C13   -1.918    -11.097   -0.443    -0.0002            -0.0007            0.0004
C14   -1.967    -10.004   -2.828    0.0001             0.0000             0.0003
C15   -1.612    -7.416    -3.146    0.0001             0.0007             -0.0003
H16   5.870     6.307     0.354     0.0000             0.0001             0.0000
H17   4.376     8.792     -1.288    -0.0001            0.0001             -0.0003
H18   4.916     9.056     1.985     0.0001             -0.0001            -0.0001
H19   -0.459    3.536     4.536     -0.0001            -0.0001            -0.0001
H20   2.778     2.905     4.020     -0.0002            0.0003             0.0001
H21   1.854     5.623     5.709     0.0000             -0.0003            -0.0002
H22   -0.805    9.969     2.690     0.0275             0.0790             0.0895
H23   -1.349    9.862     -0.396    -0.0004            -0.0015            -0.0015
H24   -3.060    7.993     1.768     -0.0002            -0.0014            -0.0018
H25   0.263     4.911     -3.440    0.0000             -0.0001            0.0001
H26   0.178     0.704     0.515     0.0000             -0.0002            0.0003
H27   -0.706    0.917     -5.312    0.0000             0.0001             0.0000
H28   -0.834    -5.786    2.999     0.0000             0.0001             0.0000
H29   -1.469    -10.399   3.533     0.0000             -0.0001            0.0003
H30   -2.198    -13.108   -0.225    0.0001             0.0003             -0.0001
H31   -2.280    -11.167   -4.477    -0.0001            -0.0002            -0.0002
H32   -1.647    -6.564    -4.993    -0.0001            0.0000             0.0000

## C=C[C@@H](N/C=C\CC#N)c1ccc(F)cc1

atom  x (bohr)  y (bohr)  z (bohr)  Fx (hartree/bohr)  Fy (hartree/bohr)  Fz (hartree/bohr)
C1    -0.925    -4.826    3.102     0.0004             -0.0004            -0.0007
C2    -0.232    -4.450    0.713     -0.0001            -0.0002            0.0003
C3    -0.418    -1.985    -0.695    -0.0004            -0.0001            -0.0002
N4    -1.847    -0.087    0.712     0.0004             -0.0001            -0.0003
C5    -4.444    -0.369    0.845     -0.0007            0.0001             0.0003
C6    -6.100    1.439     1.482     0.0020             -0.0004            -0.0001
C7    -5.326    4.103     2.133     0.0552             -0.0387            -0.0142
C8    -3.912    5.325     0.081     0.0009             -0.0008            0.0000
N9    -2.726    6.185     -1.540    0.0003             0.0003             -0.0005
C10   2.177     -0.934    -1.279    0.0001             0.0001             -0.0001
C11   2.779     -0.151    -3.717    0.0002             -0.0001            0.0004
C12   5.135     0.878     -4.263    0.0003             0.0002             0.0002
C13   6.861     1.118     -2.318    -0.0002            0.0002             -0.0009
F14   9.143     2.106     -2.821    -0.0001            -0.0001            0.0001
C15   6.323     0.375     0.131     0.0007             0.0001             0.0006
C16   3.967     -0.660    0.637     -0.0004            0.0000             -0.0007
H17   -0.696    -6.656    3.977     0.0000             0.0000             0.0000
H18   -1.728    -3.322    4.222     -0.0003            0.0005             0.0004
H19   0.573     -5.989    -0.375    0.0000             0.0000             0.0001
H20   -1.341    -2.373    -2.514    0.0002             0.0001             0.0003
H21   -1.247    1.684     0.336     0.0000             0.0000             0.0001
H22   -5.116    -2.262    0.467     0.0001             -0.0002            -0.0001
H23   -8.079    0.970     1.564     -0.0005            0.0001             0.0001
H24   -4.119    4.140     3.808     0.0013             -0.0008            0.0000
H25   -6.843    5.165     2.514     -0.0588            0.0405             0.0148
H26   1.393     -0.336    -5.209    -0.0001            0.0000             -0.0001
H27   5.631     1.493     -6.145    0.0000             -0.0001            0.0003
H28   7.734     0.600     1.589     -0.0002            0.0000             -0.0002
H29   3.512     -1.273    2.531     -0.0001            -0.0002            0.0005

## C=C[C@@H](C=O)C[C@@H](C=C)[C@H]1CO1

atom  x (bohr)  y (bohr)  z (bohr)  Fx (hartree/bohr)  Fy (hartree/bohr)  Fz (hartree/bohr)
C1    3.992     -3.677    1.804     -0.0008            0.0005             0.0003
C2    3.785     -1.202    2.216     0.0011             -0.0002            0.0002
C3    1.389     0.073     2.996     -0.0026            0.0007             0.0004
C4    1.716     1.611     5.378     -0.0282            0.0171             0.0188
O5    3.709     2.036     6.399     -0.0079            -0.0006            -0.0025
C6    0.378     1.871     0.948     -0.0008            0.0001             0.0001
C7    -0.511    0.512     -1.454    0.0004             -0.0001            -0.0004
C8    -2.741    -1.147    -0.919    0.0004             0.0004             0.0002
C9    -2.728    -3.653    -1.151    0.0001             -0.0009            -0.0002
C10   -1.083    2.485     -3.439    -0.0001            0.0003             0.0003
C11   -3.090    2.228     -5.312    0.0000             0.0001             -0.0003
O12   -3.407    3.838     -3.156    0.0001             0.0000             0.0002
H13   2.391     -4.927    2.050     0.0002             0.0001             0.0000
H14   5.762     -4.514    1.229     0.0002             0.0000             -0.0001
H15   5.419     0.012     1.984     -0.0002            -0.0001            0.0000
H16   -0.070    -1.342    3.384     0.0000             0.0002             0.0000
H17   -0.236    2.495     6.215     0.0381             -0.0177            -0.0171
H18   1.866     3.216     0.458     0.0003             0.0003             -0.0002
H19   -1.202    2.972     1.702     0.0003             -0.0002            0.0000
H20   1.040     -0.655    -2.166    -0.0002            0.0000             0.0001
H21   -4.437    -0.188    -0.284    -0.0003            0.0002             0.0001
H22   -1.057    -4.651    -1.782    -0.0002            0.0002             0.0000
H23   -4.384    -4.769    -0.723    0.0000             0.0001             0.0000
H24   0.504     3.697     -3.912    0.0001             0.0000             -0.0001
H25   -2.933    3.214     -7.097    0.0000             -0.0002            0.0001
H26   -4.250    0.544     -5.300    -0.0001            -0.0001            0.0000

## N#Cc1cc(-c2ccco2)n[nH]1

atom  x (bohr)  y (bohr)  z (bohr)  Fx (hartree/bohr)  Fy (hartree/bohr)  Fz (hartree/bohr)
N1    6.529     -1.788    6.822     0.0004             0.0000             0.0005
C2    5.232     -1.504    5.083     -0.0005            0.0000             -0.0004
C3    3.665     -1.179    2.930     0.0003             0.0000             0.0009
C4    1.307     -0.103    2.665     -0.0308            0.0223             0.0380
C5    0.765     -0.357    0.069     -0.0010            0.0007             0.0003
C6    -1.482    0.462     -1.255    -0.0001            0.0000             0.0006
C7    -2.220    0.349     -3.712    0.0000             0.0000             -0.0003
C8    -4.665    1.494     -3.808    0.0001             -0.0001            -0.0006
C9    -5.214    2.207     -1.412    -0.0009            0.0004             0.0009
O10   -3.294    1.593     0.181     0.0003             -0.0001            -0.0005
N11   2.645     -1.501    -1.167    -0.0005            0.0003             0.0005
N12   4.377     -1.981    0.599     -0.0003            0.0004             0.0007
H13   0.047     0.817     4.258     0.0322             -0.0235            -0.0405
H14   -1.143    -0.449    -5.238    -0.0001            0.0000             0.0000
H15   -5.848    1.750     -5.439    0.0000             0.0000             0.0001
H16   -6.812    3.124     -0.557    0.0004             -0.0002            -0.0003
H17   5.995     -2.848    0.123     0.0003             -0.0002            0.0000